## Calculated effects of one substituent (gas phase, 298.15 K, ±2 kJ/mol)

### Bond dissociation enthalpy

substituent: molecule, product, bond dissociation enthalpy (kJ/mol)
cyano: CC(C)(C)CNC(=O)C(N)C#N, CC(C)(C)CN[C]=O + N#C[CH]N, 294.0
trifluoromethyl: CC(C)(C)CNC(=O)C(N)C(F)(F)F, CC(C)(C)CN[C]=O + N[CH]C(F)(F)F, 329.7
mercapto: CC(C)(C)CNC(=O)C(N)S, CC(C)(C)CN[C]=O + N[CH]S, 332.4
H: CC(C)(C)CNC(=O)CN, CC(C)(C)CN[C]=O + [CH2]N, 345.0
cyclopropyl: CC(C)(C)CNC(=O)C(N)C1CC1, CC(C)(C)CN[C]=O + N[CH]C1CC1, 345.6
chloro: CC(C)(C)CNC(=O)C(N)Cl, CC(C)(C)CN[C]=O + N[CH]Cl, 349.9
aminomethyl: CC(C)(C)CNC(=O)C(N)CN, CC(C)(C)CN[C]=O + N[CH]CN, 350.8
benzyl: CC(C)(C)CNC(=O)C(N)Cc1ccccc1, CC(C)(C)CN[C]=O + N[CH]Cc1ccccc1, 354.3
bromo: CC(C)(C)CNC(=O)C(N)Br, CC(C)(C)CN[C]=O + N[CH]Br, 355.1
acetoxy: CC(=O)OC(N)C(=O)NCC(C)(C)C, CC(=O)O[CH]N + CC(C)(C)CN[C]=O, 355.8
hydroxymethyl: CC(C)(C)CNC(=O)C(N)CO, CC(C)(C)CN[C]=O + N[CH]CO, 357.1
hydroxy: CC(C)(C)CNC(=O)C(N)O, CC(C)(C)CN[C]=O + N[CH]O, 367.7

H: COC(=O)OCc1ccc(C#N)cc1, COC([O])=O + [CH2]c1ccc(C#N)cc1, 317.1
isopropenyl: C=C(C)COC(=O)OCc1ccc(C#N)cc1, C=C(C)COC([O])=O + [CH2]c1ccc(C#N)cc1, 317.4
oxiranyl: N#Cc1ccc(COC(=O)OCC2CO2)cc1, [CH2]c1ccc(C#N)cc1 + [O]C(=O)OCC1CO1, 318.2
fluoromethyl: N#Cc1ccc(COC(=O)OCCF)cc1, [CH2]c1ccc(C#N)cc1 + [O]C(=O)OCCF, 319.9
methoxycarbonyl: COC(=O)COC(=O)OCc1ccc(C#N)cc1, COC(=O)COC([O])=O + [CH2]c1ccc(C#N)cc1, 322.8
methylsulfinyl: CS(=O)COC(=O)OCc1ccc(C#N)cc1, CS(=O)COC([O])=O + [CH2]c1ccc(C#N)cc1, 323.1

### Imine formation with methylamine with CN

substituent: molecule, product, reaction enthalpy (kJ/mol)
methylsulfonyl: CS(=O)(=O)CC(=O)COS(C)(=O)=O, CN=C(COS(C)(=O)=O)CS(C)(=O)=O + O, -15.1
benzyl: CS(=O)(=O)OCC(=O)CCc1ccccc1, CN=C(CCc1ccccc1)COS(C)(=O)=O + O, -4.2
acetoxy: CC(=O)OCC(=O)COS(C)(=O)=O, CN=C(COC(C)=O)COS(C)(=O)=O + O, -3.1
methoxycarbonyl: COC(=O)CC(=O)COS(C)(=O)=O, CN=C(COS(C)(=O)=O)CC(=O)OC + O, -1.8
H: CC(=O)COS(C)(=O)=O, CN=C(C)COS(C)(=O)=O + O, -0.9
tert-butyl: CC(C)(C)CC(=O)COS(C)(=O)=O, CN=C(COS(C)(=O)=O)CC(C)(C)C + O, -0.3
methyl: CCC(=O)COS(C)(=O)=O, CCC(COS(C)(=O)=O)=NC + O, 0.8